Computed reaction enthalpies from bond strengths (isolated molecules, 298.15 K, bond dissociation enthalpies in kJ/mol, machine-learned potential, ±2 kJ/mol)

CC(=O)CC=C(C)C(=O)O + CCl (chloromethane) → CC(=O)CC=C(C)C + O=C(O)Cl
Broken: C-C in CC(=O)CC=C(C)C(=O)O 427.9, C-Cl in CCl (chloromethane) 349.7
Formed: C-C in CC(=O)CC=C(C)C 413.3, C-Cl in O=C(O)Cl 352.0
ΔH = 777.6 - 765.3 = 12.3 kJ/mol

CC(=O)CC=C(C)C(C)=O + Br (hydrogen bromide) → CC(=O)Br + CC=CCC(C)=O
Broken: C-C in CC(=O)CC=C(C)C(C)=O 393.4, Br-H in Br (hydrogen bromide) 364.7
Formed: C-Br in CC(=O)Br 290.0, C-H in CC=CCC(C)=O 453.0
ΔH = 758.1 - 743.0 = 15.1 kJ/mol

CC(=O)CC=C(C)c1ccc(Cl)cc1 + OO (hydrogen peroxide) → CO (methanol) + CC(=O)CC=C(O)c1ccc(Cl)cc1
Broken: C-C in CC(=O)CC=C(C)c1ccc(Cl)cc1 393.0, O-O in OO (hydrogen peroxide) 209.5
Formed: C-O in CO (methanol) 384.1, C-O in CC(=O)CC=C(O)c1ccc(Cl)cc1 448.6
ΔH = 602.5 - 832.7 = -230.2 kJ/mol

CC(=O)NC(C)=CCN + [H][H] (hydrogen) → CC(N)=CCN + CC=O (acetaldehyde)
Broken: N-C in CC(=O)NC(C)=CCN 341.8, H-H in [H][H] (hydrogen) 435.4
Formed: N-H in CC(N)=CCN 373.3, C-H in CC=O (acetaldehyde) 372.9
ΔH = 777.2 - 746.2 = 31.0 kJ/mol

CC(=O)OC=C(C)c1cccs1 + N (ammonia) → CN (methylamine) + CC(=O)OC=Cc1cccs1
Broken: C-C in CC(=O)OC=C(C)c1cccs1 401.4, N-H in N (ammonia) 448.6
Formed: C-N in CN (methylamine) 352.4, C-H in CC(=O)OC=Cc1cccs1 441.5
ΔH = 850.0 - 793.9 = 56.1 kJ/mol